## Reaction thermochemistry, computed (isolated molecules, 298.15 K, ±0.7 kcal/mol)

reaction	type	reaction enthalpy (kcal/mol)	Gibbs energy of reaction (kcal/mol)
CC(=O)OC1CCCCC1S + ClCl (chlorine) ⇌ O=C(CCl)OC1CCCCC1S + Cl (hydrogen chloride)	chlorination of a saturated carbon	-23.3	-22.3
CC(=O)OC1CCCCC1S + C (methane) ⇌ CC (ethane) + O=COC1CCCCC1S	exchange of groups with methane	10.3	10.0
COc1csc(OC(C)=O)n1 + C (methane) ⇌ CC (ethane) + COc1csc(OC=O)n1	exchange of groups with methane	10.5	10.3
COc1csc(OC(C)=O)n1 + O (water) ⇌ CC(=O)O (acetic acid) + COc1csc(O)n1	hydrolysis of the C(=O)-O bond	-6.3	-6.8
CS(=O)(=O)N1C=CC=CC1 + Cl (hydrogen chloride) ⇌ CS(=O)(=O)N1CC=CCC1Cl	addition of hydrogen chloride to the C=C bond	-13.1	-1.9
CS(=O)(=O)N1C=CC=CC1 + [H][H] (hydrogen) ⇌ CS(=O)(=O)N1C=CCCC1	hydrogenation of the C=C bond	-27.4	-18.6